**Computed electron affinities of radicals (isolated molecules, 298.15 K, ±0.5 kcal/mol)**

radical,anion,electron affinity (kcal/mol)
COC(=O)C1CCCC(C[NH])O1,COC(=O)C1CCCC(C[NH-])O1,24.1
CC(=O)O[C](N)C(=O)OC[N+](=O)[O-],CC(=O)O[C-](N)C(=O)OC[N+](=O)[O-],44.5
[CH2]C(=O)CC#CCC#CC,[CH2-]C(=O)CC#CCC#CC,44.7
CC#CCC#C[CH]C(C)=O,CC#CCC#C[CH-]C(C)=O,45.4
[N-]=[N+]=CC(=O)[CH]c1ccc(N)cc1,[N-]=[N+]=CC(=O)[CH-]c1ccc(N)cc1,46.4
[N-]=[N+]=CC(=O)Cc1ccc([NH])cc1,[N-]=[N+]=CC(=O)Cc1ccc([NH-])cc1,46.9
CN(CC(N)=O)C(=O)[CH]F,CN(CC(N)=O)C(=O)[CH-]F,47.1
[CH2]C(=O)c1ccc(OC)s1,[CH2-]C(=O)c1ccc(OC)s1,47.3
CN([CH]C(N)=O)C(=O)CF,CN([CH-]C(N)=O)C(=O)CF,47.7
[CH2]C(=O)OC(N)C(=O)OC[N+](=O)[O-],[CH2-]C(=O)OC(N)C(=O)OC[N+](=O)[O-],59.8
COP(=O)(OC)OC[CH]C(=O)O,COP(=O)(OC)OC[CH-]C(=O)O,60.2
[CH2]S(=O)(=O)c1csc(Cl)n1,[CH2-]S(=O)(=O)c1csc(Cl)n1,60.9
CS(=O)(=O)[CH]OC(=O)COS(=O)(=O)O,CS(=O)(=O)[CH-]OC(=O)COS(=O)(=O)O,69.0
CN(CC([NH])=O)C(=O)CF,CN(CC([NH-])=O)C(=O)CF,80.2
COP(=O)(OC)OCCC([O])=O,COP(=O)(OC)OCCC(=O)[O-],90.0
CS(=O)(=O)COC(=O)COS([O])(=O)=O,CS(=O)(=O)COC(=O)COS(=O)(=O)[O-],125.9